Conformers of CC(C)(C)[C@@H]1c2cc(CN)cnc2C[C@@]1(S)OC(F)(F)F (calculated, isolated molecules, atoms numbered as in the SMILES, hydrogens last, from a machine-learned potential, ±0.1 kcal/mol):

conformer  shape                                                                                                 energy above the lowest (kcal/mol)
1          C1-C2-C5-C6 168°; C7-C8-C9-N10 49°; C8-C9-N10-H35 66°; C14-C15-S16-H40 47°; C14-C15-O17-C18 -42°      0.00
2          C1-C2-C5-C6 66°; C7-C8-C9-N10 -46°; C8-C9-N10-H35 174°; C14-C15-S16-H40 49°; C14-C15-O17-C18 160°     0.30
3          C1-C2-C5-C6 -75°; C7-C8-C9-N10 -48°; C8-C9-N10-H35 -66°; C14-C15-S16-H40 -177°; C14-C15-O17-C18 -73°  0.67
4          C1-C2-C5-C6 66°; C7-C8-C9-N10 45°; C8-C9-N10-H35 66°; C14-C15-S16-H40 178°; C14-C15-O17-C18 162°      0.75
5          C1-C2-C5-C6 168°; C7-C8-C9-N10 -133°; C8-C9-N10-H35 -176°; C14-C15-S16-H40 48°; C14-C15-O17-C18 -42°  1.04